## Isomers, computed (gas phase, 298.15 K)

### C11H7N7 (±3 kJ/mol)

| isomer | ΔH relative to the lowest isomer listed (kJ/mol) |
| --- | --- |
| c1ccc(/N=N/c2cnnc3cnnnc23)cc1 | 136 |
| C(=N/c1ccnnc1)/c1nncc2nccnc12 | 0 |

### C10H20N2O4S4 (±1.3 kJ/mol)

| isomer | ΔH relative to the lowest isomer listed (kJ/mol) |
| --- | --- |
| CS(=O)(=O)[C@@H]1CC[C@@H](NS(=O)(=O)[C@@H]2NCCCS2)SC1 | 18 |
| CS(=O)(=O)[C@@H]1CC[C@H](NS(=O)(=O)[C@@H]2NCCCS2)SC1 | 14 |
| CS(=O)(=O)[C@@H]1CC[C@H](NS(=O)(=O)[C@H]2NCCCS2)SC1 | 11 |
| CS(=O)(=O)[C@@H]1CC[C@@H](NS(=O)(=O)[C@H]2NCCCS2)SC1 | 0 |

### C9H17ClFN3O4S (±1.2 kJ/mol)

| isomer | ΔH relative to the lowest isomer listed (kJ/mol) |
| --- | --- |
| C[C@@H](/C=N\O)O[C@@H]1[C@@H](N)[C@@H](Cl)CC[C@@]1(F)S(N)(=O)=O | 16 |
| C[C@@H](/C=N/O)O[C@H]1[C@H](N)[C@@H](Cl)CC[C@@]1(F)S(N)(=O)=O | 12 |
| C[C@@H](/C=N/O)O[C@@H]1[C@@H](N)[C@H](Cl)CC[C@]1(F)S(N)(=O)=O | 4 |
| C[C@@H](/C=N/O)O[C@H]1[C@@H](N)[C@H](Cl)CC[C@@]1(F)S(N)(=O)=O | 0 |

### C8H13N3O4S3 (±1.2 kJ/mol)

| isomer | ΔH relative to the lowest isomer listed (kJ/mol) |
| --- | --- |
| NS(=O)(=O)[C@@H]1CCC[C@@H]1NS(=O)(=O)c1cncs1 | 10 |
| NS(=O)(=O)[C@@H]1CCC[C@H]1NS(=O)(=O)c1cncs1 | 0 |